Computed geometry and vibrations (gas phase, Å, at the energy minimum)

CO/C=C/N(C)Cc1ccc(C)cc1, C12H17NO:

Frequencies (harmonic, cm-1): 18, 30, 36, 58, 86, 128, 170, 188, 262, 274, 288, 305, 307, 332, 357, 381, 415, 435, 488, 517, 541, 648, 669, 718, 772, 802, 819, 856, 857, 903, 929, 960, 987, 989, 994, 1016, 1041, 1065, 1084, 1127, 1150, 1183, 1184, 1198, 1225, 1234, 1239, 1246, 1270, 1306, 1332, 1344, 1365, 1375, 1405, 1417, 1442, 1457, 1477, 1496, 1497, 1501, 1502, 1503, 1516, 1519, 1555, 1625, 1666, 1708, 2950, 2956, 3007, 3038, 3055, 3069, 3086, 3105, 3127, 3136, 3154, 3165, 3169, 3182, 3191, 3199, 3234
Zero-point energy: 168.1 kcal/mol
Entropy at 298.15 K (vibrations below 60 cm^-1 counted as 60): 507.2 J/(mol K)
Rotational constants (GHz): 2.490, 0.235, 0.233

31
C12H17NO
H -6.136 1.793 -0.623
H 5.669 -1.130 0.426
C 5.203 -0.205 0.760
H -4.625 1.577 -1.538
H -0.560 -0.553 -1.727
C 1.503 0.673 0.699
H -3.788 -1.243 0.580
H 4.006 -1.385 -1.383
C 3.310 -0.800 -0.797
H 5.303 -0.143 1.842
C 3.759 -0.145 0.347
H 3.158 1.096 1.990
H -1.829 -1.525 1.627
H -4.583 2.284 0.095
H -2.597 1.400 -0.483
C -5.081 1.551 -0.545
H 0.793 1.233 1.293
H 5.764 0.624 0.327
H 1.646 -1.245 -2.076
C -2.598 0.400 -0.073
C -0.376 0.137 -0.890
C -1.266 -1.454 0.697
C 2.832 0.588 1.091
H -0.560 1.147 -1.264
H -1.685 -2.172 -0.023
C 1.060 0.021 -0.451
C -3.748 -0.244 0.177
N -1.312 -0.095 0.203
C 1.977 -0.720 -1.189
O -5.007 0.259 0.011
H -0.232 -1.723 0.897

CO/C=C\N(C)Cc1ccc(C)cc1, C12H17NO:

Frequencies (harmonic, cm-1): 31, 52, 57, 66, 100, 126, 143, 183, 210, 231, 245, 279, 313, 325, 354, 383, 414, 440, 490, 542, 583, 649, 710, 748, 768, 771, 814, 848, 857, 871, 905, 956, 986, 992, 1011, 1022, 1040, 1064, 1083, 1127, 1133, 1155, 1184, 1192, 1197, 1219, 1227, 1245, 1286, 1298, 1327, 1340, 1378, 1393, 1417, 1431, 1443, 1463, 1481, 1494, 1495, 1497, 1502, 1503, 1510, 1525, 1556, 1624, 1666, 1726, 2977, 3001, 3009, 3036, 3052, 3079, 3080, 3102, 3124, 3125, 3142, 3147, 3160, 3167, 3178, 3179, 3199
Zero-point energy: 167.9 kcal/mol
Entropy at 298.15 K (vibrations below 60 cm^-1 counted as 60): 508.9 J/(mol K)
Rotational constants (GHz): 1.179, 0.464, 0.401

31
C12H17NO
C 1.068 -1.255 1.587
C 1.608 -0.448 3.915
H 1.161 -1.119 4.650
H 0.748 3.016 0.256
H -2.518 -0.982 -0.741
N -1.001 -0.848 -2.106
H 0.530 -1.895 -0.395
C -1.655 -0.334 -0.916
C 0.648 1.010 -2.263
O 0.172 1.848 -1.292
H 2.617 -0.804 3.714
C 0.076 -0.141 -2.642
H 0.537 -0.634 -3.488
C 0.294 -1.237 0.429
C 1.194 2.283 -0.410
H -1.879 1.197 1.291
H 2.011 2.746 -0.969
C -0.780 -0.362 0.311
H 1.556 1.335 -2.760
C -1.060 0.492 1.376
C -1.927 -1.345 -3.107
H 1.678 0.539 4.370
H -2.036 0.683 -1.062
H -2.566 -0.553 -3.520
H 1.906 -1.937 1.656
H 1.579 1.444 0.174
H -2.564 -2.110 -2.666
C 0.788 -0.408 2.657
C -0.292 0.467 2.532
H -1.368 -1.792 -3.926
H -0.525 1.145 3.344

Cc1ccc(CSSCc2ccc(N)cc2)cc1, C15H17NS2:

Frequencies (harmonic, cm-1): 21, 28, 30, 33, 55, 68, 77, 113, 156, 174, 181, 249, 277, 292, 303, 348, 354, 378, 401, 415, 416, 467, 488, 516, 536, 544, 633, 649, 652, 676, 706, 734, 758, 762, 777, 829, 834, 846, 850, 852, 855, 890, 907, 956, 961, 972, 983, 1009, 1034, 1041, 1065, 1086, 1124, 1135, 1147, 1156, 1198, 1202, 1226, 1229, 1240, 1265, 1265, 1306, 1329, 1341, 1347, 1357, 1418, 1442, 1468, 1472, 1482, 1495, 1503, 1554, 1559, 1622, 1633, 1657, 1663, 1674, 3038, 3053, 3071, 3104, 3119, 3125, 3138, 3166, 3166, 3167, 3167, 3182, 3183, 3184, 3188, 3566, 3668
Zero-point energy: 178.7 kcal/mol
Entropy at 298.15 K (vibrations below 60 cm^-1 counted as 60): 581.6 J/(mol K)
Rotational constants (GHz): 0.477, 0.228, 0.168

35
C15H17NS2
H 2.475 -2.275 -2.477
C -1.063 0.680 4.032
H -1.276 0.930 -2.535
C 0.846 0.677 -2.310
C -0.710 -1.126 -2.735
N -0.125 2.800 4.745
C -0.684 -0.143 1.786
H -2.190 -2.415 -3.620
C -0.897 -1.180 0.729
H 0.049 3.727 4.394
H -1.796 -1.188 3.294
H -0.873 -2.190 1.135
H -1.487 0.540 5.018
C 1.656 -1.567 -2.493
H 3.842 -0.367 -1.335
C 0.364 -2.019 -2.716
H -0.827 2.812 5.466
H 0.452 1.161 0.523
C -0.454 0.227 -2.535
H 1.025 1.733 -2.151
S -2.569 -0.908 0.026
C -2.113 -1.619 -2.878
H 0.766 2.898 2.245
H -0.165 -1.091 -0.070
C 0.201 2.004 2.476
H 3.895 0.258 -2.978
C 3.322 0.271 -2.050
H -2.789 -0.814 -3.157
C -1.229 -0.295 3.061
H 3.330 1.289 -1.667
S -2.754 -2.393 -1.345
C 1.918 -0.210 -2.281
C 0.027 1.023 1.509
C -0.346 1.845 3.750
H 0.180 -3.076 -2.855

C=C[C@]1(C(=O)OC)CC[C@H]2CCCCO[C@H]2COC1, C15H24O4:

Frequencies (harmonic, cm-1): 40, 55, 69, 74, 86, 121, 148, 156, 167, 196, 214, 229, 238, 248, 274, 284, 297, 323, 333, 365, 379, 400, 429, 447, 476, 520, 545, 568, 590, 592, 609, 666, 752, 779, 797, 818, 843, 859, 881, 925, 943, 947, 956, 970, 983, 997, 1009, 1022, 1031, 1047, 1073, 1078, 1089, 1105, 1112, 1127, 1154, 1165, 1177, 1185, 1199, 1214, 1221, 1228, 1243, 1262, 1275, 1287, 1304, 1306, 1310, 1328, 1334, 1354, 1357, 1363, 1369, 1377, 1385, 1389, 1405, 1409, 1417, 1424, 1444, 1453, 1477, 1485, 1495, 1496, 1498, 1500, 1503, 1508, 1513, 1516, 1519, 1685, 1791, 2979, 3001, 3009, 3017, 3022, 3036, 3037, 3043, 3049, 3052, 3062, 3066, 3076, 3094, 3097, 3101, 3105, 3110, 3122, 3149, 3150, 3163, 3180, 3247
Zero-point energy: 238.1 kcal/mol
Entropy at 298.15 K (vibrations below 60 cm^-1 counted as 60): 574.6 J/(mol K)
Rotational constants (GHz): 0.748, 0.219, 0.209

43
C15H24O4
H 2.183 0.551 -1.367
H 0.195 -2.891 3.051
H -2.067 1.608 -3.565
O 1.733 -0.405 0.341
H -2.072 -3.688 3.048
H -1.567 -0.653 -3.406
H -1.635 -1.023 0.383
C -1.823 -2.771 2.533
H -1.941 -0.088 1.828
O 0.435 -0.326 -3.028
O 1.590 -0.667 3.498
H -0.296 -1.224 -1.342
H -2.628 -2.247 2.039
C -1.065 1.411 -3.954
C 2.130 0.126 4.561
C -0.623 0.876 -1.152
H 1.405 0.224 5.365
H 2.157 -1.208 -1.522
C -0.065 -1.073 1.838
H -0.200 3.335 -3.553
C -0.720 -0.089 -3.812
H -1.535 1.721 0.566
H -1.086 1.672 -5.012
C 1.095 -1.518 0.934
H 1.830 -2.056 1.533
C -0.166 2.225 -1.708
H 0.150 1.365 0.801
C -1.176 -0.329 1.092
C -0.767 0.970 0.373
C 0.231 -0.302 -1.621
C -0.568 -2.325 2.527
H 2.391 1.115 4.194
H 0.787 2.505 -1.252
H -0.892 2.967 -1.366
C 1.650 -0.350 -1.069
C 0.474 -0.166 2.946
C -0.054 2.301 -3.237
H 3.013 -0.404 4.900
H -1.629 0.683 -1.543
O -0.047 0.852 3.320
H 0.707 -2.205 0.179
H 0.947 2.012 -3.554
H -0.482 -0.511 -4.786